Computed bonds broken and formed (gas phase, 298.15 K, bond dissociation enthalpies in kcal/mol, ±0.6 kcal/mol)

CCNc1cccc(C(F)(F)F)c1 + hydrogen bromide, Br -> CCNc1cccc(Br)c1 + fluoroform, FC(F)F: ΔH 9.1 kcal/mol
  broken: C-C in CCNc1cccc(C(F)(F)F)c1 110.9, Br-H in hydrogen bromide, Br 87.2
  formed: C-Br in CCNc1cccc(Br)c1 82.4, C-H in fluoroform, FC(F)F 106.6